## Geometry, calculated (gas phase, Å, at the energy minimum)

25
C9H13FOSi
H -2.2775 -1.0860 2.4687
O 0.1791 2.7153 -2.1170
C 0.7557 -0.5155 -0.4399
H 2.0786 1.0118 -1.1456
C 0.0110 1.5082 -1.5105
C 1.5099 3.1542 -2.3010
H 1.5703 -1.1281 -0.0746
C 0.4039 -1.1426 2.9590
H 0.3553 -1.0416 4.0438
Si -1.1247 -1.9842 2.2403
H -0.0317 -2.9623 0.2864
H 1.4429 4.1132 -2.8033
H 2.0215 3.2795 -1.3451
C 1.0486 0.7070 -1.0456
C -1.3089 1.0788 -1.3644
H -2.1036 1.7111 -1.7336
H 0.5584 -0.1519 2.5294
H -1.7454 -2.7299 -0.0199
H 2.0727 2.4557 -2.9229
C -0.8577 -2.2590 0.4064
C -0.5529 -0.9615 -0.2911
C -1.5806 -0.1368 -0.7618
F 1.5367 -1.9166 2.6540
H -1.3513 -3.2632 2.9449
H -2.6102 -0.4558 -0.6568

Structure: COc1ccc(C[SiH2]CF)cc1

18
C5H11NO
H 0.6625 2.1775 0.5496
C 0.3316 0.9179 -1.0777
C 0.2683 -0.4095 -1.7752
C -0.8510 -0.4466 2.1025
H -1.4278 0.1221 1.3682
H 1.2827 -0.8419 0.7550
C 1.2171 0.1633 1.1802
H -0.7401 -1.4750 1.7423
H 2.2101 0.4484 1.5247
H 0.6582 -1.2056 -1.1452
O 0.4077 0.1403 2.3447
H -1.4432 -0.1164 -2.8603
H 0.8946 -0.3855 -2.6679
C 0.7196 1.1604 0.1781
H -1.7051 -0.7618 -1.3985
H -0.0154 1.7592 -1.6708
N -1.0827 -0.7903 -2.1964
H -1.3871 -0.4564 3.0468

Structure: COC/C=C\CN

23
C7H10N2O4
H 3.0200 3.2502 -1.7572
C -2.2656 -2.2766 2.4049
H -0.4963 1.5781 0.5364
C -0.5796 1.0063 -0.3849
C -0.2076 -0.4476 -0.0803
N -0.6800 -1.8799 -2.2406
O 1.6080 2.3926 0.2088
C -0.4479 -1.2866 -1.2769
H 1.3892 0.1306 1.0189
H -2.2097 -1.5220 3.1859
H -3.2289 -2.1723 1.9098
H -1.5949 1.0448 -0.7654
C 1.3672 2.1958 -0.9532
H 1.3850 -1.4919 0.5909
H 2.6206 1.7262 -2.5842
O -0.3580 -2.8724 1.0606
H -2.1707 -3.2698 2.8282
H 1.6091 3.1389 -2.8478
O -1.2091 -0.7924 0.9212
N 1.1434 -0.5519 0.3168
C 2.2139 2.6178 -2.1102
O 0.2636 1.5407 -1.3890
C -1.1718 -2.0584 1.4073

Structure: CC(=O)OC[C@](N)(C#N)OC(C)=O

31
C10H16NO2PS
H -1.2202 1.2544 2.7989
H 0.4544 -1.5202 4.4168
C -0.4784 -2.2917 -3.4589
H -0.0397 -2.2991 2.8848
H -0.2620 -2.7360 -4.4302
C 0.4146 -0.0877 0.9896
O 1.2018 0.9566 3.2622
C -0.7116 3.0647 1.7668
H -0.8101 3.5057 0.7751
H 0.5080 0.3733 -3.9612
C 1.3876 -0.2659 -3.8898
C -0.6713 0.7616 0.7764
H 2.2373 0.3204 -3.5439
C 0.9449 -0.8270 -0.0650
H 1.7899 -1.4798 0.1035
O 2.3833 -1.0457 2.3890
C 0.3833 -0.7040 -1.3319
H -2.3823 1.7163 1.5648
C -1.1579 0.7946 -0.5376
P 1.0899 -1.6660 -2.7391
N -0.6659 0.1032 -1.5588
H -0.9330 -0.8686 3.4983
C 0.0329 -1.3604 3.4265
C -1.3169 1.6610 1.7954
H 1.6289 -0.6675 -4.8736
S 1.1734 -0.3057 2.5843
H -1.2035 -1.4875 -3.5749
H -1.2192 3.7113 2.4806
H -0.8944 -3.0665 -2.8166
H 0.3429 3.0236 2.0283
H -2.0070 1.4325 -0.7599

Structure: CCc1cnc(P(C)C)cc1S(C)(=O)=O

23
C7H13NO2
H -0.3264 -1.2166 3.2534
H -0.3548 0.3531 -3.5311
C -1.8661 -0.1857 2.1604
H -1.6454 0.7681 2.6425
H 0.8184 0.5489 1.7816
H -2.6575 -0.6564 2.7441
H 2.3757 0.7263 0.0713
N -2.3857 0.0999 0.8310
C -0.6119 -1.0704 2.2079
C 2.1278 -0.2167 -0.4113
C 0.5068 -0.4384 1.4504
C 0.3355 1.1677 -3.3171
H -2.5903 -0.7634 0.3437
C 0.7998 1.0462 -1.8967
O 0.4285 1.7386 -0.9829
H 3.0280 -0.8111 -0.5447
C 1.0812 -0.9459 0.3610
O 1.6845 0.0416 -1.7627
H -0.8373 -2.0534 1.7881
H 0.7767 -1.9157 -0.0188
H -1.6879 0.5859 0.2799
H -0.1743 2.1153 -3.4483
H 1.1748 1.0820 -4.0017

Structure: CC(=O)OC/C=C/CCN

19
C5H10N2O2
C -1.4089 -0.4405 1.0464
H -2.9561 -1.8433 0.7937
C -2.2833 -1.3462 1.4767
H -2.3484 -1.5890 2.5269
H -1.7019 -1.7817 -1.3153
O 0.7214 -0.8680 -1.5533
N -2.0715 -0.8387 -1.2795
H -1.5385 1.0042 -0.4945
C -1.2453 -0.0452 -0.3996
H 2.5377 1.0145 -1.3699
H -0.7525 0.0642 1.7432
H 2.9335 1.5154 1.4819
O 0.9478 0.7998 -0.0647
C 0.2407 -0.1035 -0.7549
H -1.9981 -0.4828 -2.2230
H 2.7431 -0.2254 -0.1213
C 2.3880 0.7815 -0.3197
H 2.7397 2.6639 0.3257
N 3.0526 1.7209 0.5013

Structure: C=C[C@H](N)C(=O)OCN